Conformers, computed (isolated molecules, atoms numbered as in the SMILES, hydrogens last, ±0.1 kcal/mol)

**O=C(O)C[C@H]1C=C([C@H]2CO2)C1**

conformer	shape	relative energy (kcal/mol)
1	O1-C2-O3-H12 0°; O1-C2-C4-C5 -6°; C2-C4-C5-C6 -170°; C6-C7-C8-C9 153°	0.00
2	O1-C2-O3-H12 0°; O1-C2-C4-C5 2°; C2-C4-C5-C6 -171°; C6-C7-C8-C9 153°	0.01
3	O1-C2-O3-H12 0°; O1-C2-C4-C5 -5°; C2-C4-C5-C6 -170°; C6-C7-C8-C9 -66°	0.75
4	O1-C2-O3-H12 0°; O1-C2-C4-C5 5°; C2-C4-C5-C6 71°; C6-C7-C8-C9 -66°	0.92
5	O1-C2-O3-H12 0°; O1-C2-C4-C5 -5°; C2-C4-C5-C6 70°; C6-C7-C8-C9 30°	1.50

**Cc1cc2ncnnc2cc1C(F)F**

conformer	shape	relative energy (kcal/mol)
1	C10-C11-C12-F13 -119°	0.00
2	C10-C11-C12-F13 -113°	0.45

**COC[C@](O)(C#N)CCl**

conformer	shape	relative energy (kcal/mol)
1	C1-O2-C3-C4 178°; O2-C3-C4-O5 51°; C3-C4-O5-H15 -43°; C3-C4-C8-Cl9 60°; hydrogen bond O5-H···O2 2.13 Å	0.00
2	C1-O2-C3-C4 178°; O2-C3-C4-O5 -55°; C3-C4-O5-H15 38°; C3-C4-C8-Cl9 61°; hydrogen bond O5-H···O2 2.14 Å	0.02
3	C1-O2-C3-C4 -173°; O2-C3-C4-O5 -176°; C3-C4-O5-H15 173°; C3-C4-C8-Cl9 -174°	0.10
4	C1-O2-C3-C4 93°; O2-C3-C4-O5 -68°; C3-C4-O5-H15 171°; C3-C4-C8-Cl9 -175°	0.69
5	C1-O2-C3-C4 -176°; O2-C3-C4-O5 -178°; C3-C4-O5-H15 78°; C3-C4-C8-Cl9 -66°	0.71

**CC[C@H]1C[C@H]1/C=C/OC(C)=O**

conformer	shape	relative energy (kcal/mol)
1	C1-C2-C3-C4 -151°; C4-C5-C6-C7 -147°; C6-C7-O8-C9 -180°; C7-O8-C9-C10 179°	0.00
2	C1-C2-C3-C4 -155°; C4-C5-C6-C7 -20°; C6-C7-O8-C9 -178°; C7-O8-C9-C10 -179°	0.29
3	C1-C2-C3-C4 -156°; C4-C5-C6-C7 -18°; C6-C7-O8-C9 -172°; C7-O8-C9-C10 -176°	0.35
4	C1-C2-C3-C4 -155°; C4-C5-C6-C7 -21°; C6-C7-O8-C9 -180°; C7-O8-C9-C10 179°	0.36
5	C1-C2-C3-C4 83°; C4-C5-C6-C7 -27°; C6-C7-O8-C9 -177°; C7-O8-C9-C10 -179°	0.56